## Isomers, computed (gas phase, 298.15 K)

### C6H10O4S2 (±2 kJ/mol)

{"isomer": "CC(=O)CC(=O)SCS(C)(=O)=O", "delta_h_relative_to_the_lowest_isomer_listed_kj_per_mol": 0}
{"isomer": "COC(=O)CC(=O)SC[S@](C)=O", "delta_h_relative_to_the_lowest_isomer_listed_kj_per_mol": 32}

### C9H14FN3O (±3 kJ/mol)

{"isomer": "CN(C)[C@H](O)N(CF)c1ccccn1", "delta_h_relative_to_the_lowest_isomer_listed_kj_per_mol": 0}
{"isomer": "Cc1cc(OC(C)(C)NN)cc(F)n1", "delta_h_relative_to_the_lowest_isomer_listed_kj_per_mol": 29}
{"isomer": "C[C@H]1CCC[C@]1(F)[C@H](O)c1cnn[nH]1", "delta_h_relative_to_the_lowest_isomer_listed_kj_per_mol": 30}
{"isomer": "NN(COc1ccc(F)[nH]1)C1CCC1", "delta_h_relative_to_the_lowest_isomer_listed_kj_per_mol": 226}

### C9H16S (±1.9 kJ/mol)

{"isomer": "C1CC[C@H]2CCS[C@H]2CC1", "delta_h_relative_to_the_lowest_isomer_listed_kj_per_mol": 0}
{"isomer": "C1CSCC[C@H]2CC[C@@H]2C1", "delta_h_relative_to_the_lowest_isomer_listed_kj_per_mol": 90}
{"isomer": "CS[C@H]1CCC[C@@H]1C1CC1", "delta_h_relative_to_the_lowest_isomer_listed_kj_per_mol": 103}
{"isomer": "C=C[C@H](CC)C[C@H](S)C=C", "delta_h_relative_to_the_lowest_isomer_listed_kj_per_mol": 133}
{"isomer": "CSC=C=CCC(C)(C)C", "delta_h_relative_to_the_lowest_isomer_listed_kj_per_mol": 159}

### C10H10N2O4 (±1.1 kJ/mol)

{"isomer": "Nc1ccc([C@H](O)/C=C/C(=O)[N+](=O)[O-])cc1", "delta_h_relative_to_the_lowest_isomer_listed_kj_per_mol": 0}
{"isomer": "Nc1ccc([C@H](O)/C=C\\C(=O)[N+](=O)[O-])cc1", "delta_h_relative_to_the_lowest_isomer_listed_kj_per_mol": 7}

### C6H8F2O3 (±2 kJ/mol)

{"isomer": "COC(=O)/C=C(\\O)CC(F)F", "delta_h_relative_to_the_lowest_isomer_listed_kj_per_mol": 0}
{"isomer": "O=C(O)C/C=C/[C@H](O)C(F)F", "delta_h_relative_to_the_lowest_isomer_listed_kj_per_mol": 29}
{"isomer": "CC(=O)O/C=C(\\O)CC(F)F", "delta_h_relative_to_the_lowest_isomer_listed_kj_per_mol": 36}

### C6H7ClO (±0.8 kJ/mol)

{"isomer": "C#C[C@H](O)/C=C/CCl", "delta_h_relative_to_the_lowest_isomer_listed_kj_per_mol": 0}
{"isomer": "C#C[C@H](O)/C=C\\CCl", "delta_h_relative_to_the_lowest_isomer_listed_kj_per_mol": 11}